Distorted molecules, calculated forces (eV/Å, ±0.009) and positions (Å). Atoms in the order of the SMILES, hydrogens last

CP(C)CC(=N)OCc1ccc([N+](=O)[O-])cc1

Energy above the relaxed shape: 1.456 eV

atom Fx Fy Fz x y z
C1 -1.688 3.972 -0.979 -0.452 1.993 -2.503
P2 -0.462 -1.011 -0.325 0.308 3.018 -1.164
C3 -3.205 -0.078 -1.351 -0.450 2.165 0.271
C4 1.671 1.813 -1.599 1.963 2.209 -1.105
C5 -1.011 -2.966 -5.157 2.050 0.789 -0.841
N6 0.617 1.209 3.391 1.900 -0.143 -1.808
O7 -0.489 -0.686 1.238 2.212 0.470 0.411
C8 2.608 0.709 2.148 2.062 -0.943 0.725
C9 -0.610 2.071 3.551 0.696 -1.391 0.924
C10 -1.780 -1.973 -1.802 -0.028 -1.956 -0.025
C11 -0.088 1.387 0.182 -1.364 -2.395 0.155
C12 2.421 0.463 0.547 -2.017 -2.029 1.311
N13 -1.777 -1.134 -1.515 -3.391 -2.361 1.536
O14 0.295 0.201 0.061 -3.897 -2.182 2.630
O15 0.970 0.779 1.371 -4.014 -2.860 0.558
C16 -3.640 -0.108 2.200 -1.250 -1.369 2.319
C17 1.225 -0.614 -1.554 0.048 -1.056 2.172
H18 0.916 0.136 0.393 -1.546 2.245 -2.614
H19 0.602 -3.301 0.516 -0.464 0.991 -2.380
H20 0.245 -0.310 0.176 -0.053 2.307 -3.474
H21 0.195 0.584 -0.166 -0.508 1.060 0.230
H22 1.761 -0.695 -0.165 -1.546 2.556 0.343
H23 1.047 0.524 1.836 0.004 2.467 1.150
H24 0.376 0.501 0.360 2.484 2.711 -0.311
H25 -1.062 -0.499 1.673 2.531 2.476 -2.090
H26 -0.104 0.665 -0.010 1.867 0.233 -2.740
H27 0.500 -0.538 -0.807 2.564 -1.501 -0.019
H28 -0.985 -0.090 -1.436 2.663 -1.007 1.706
H29 0.171 -0.254 -0.845 0.453 -2.111 -0.956
H30 -0.093 -0.648 -0.610 -1.959 -2.764 -0.641
H31 1.179 -0.373 -1.566 -1.837 -1.120 3.278
H32 0.196 0.265 0.242 0.600 -0.603 2.968

C=CC/C(=N\O)P(C)C

Energy above the relaxed shape: 8.189 eV

atom Fx Fy Fz x y z
C1 -4.455 5.298 6.936 -1.981 1.021 -1.980
C2 1.116 -1.870 -1.049 -1.880 0.459 -0.775
C3 -7.433 1.578 10.002 -1.045 -0.921 -0.794
C4 -9.693 0.625 -7.103 -0.183 -1.094 0.443
N5 -4.962 0.593 12.160 -0.411 -0.874 1.561
O6 0.760 0.551 -5.758 -1.862 -0.944 1.854
P7 19.876 3.106 -3.909 1.229 -0.879 0.064
C8 3.648 -4.376 0.960 1.667 0.941 -0.762
C9 -0.188 0.406 -4.848 2.446 -0.400 1.710
H10 0.326 -2.088 -0.383 -2.413 2.102 -1.951
H11 3.980 -2.181 -6.328 -1.462 0.847 -2.740
H12 0.649 -1.105 -0.367 -2.380 0.951 0.083
H13 3.998 -1.671 -7.759 -0.689 -1.173 -1.608
H14 -0.322 0.683 -0.672 -1.737 -1.767 -0.535
H15 0.073 -0.537 5.081 -1.987 -1.060 2.722
H16 -3.447 0.177 -4.716 1.153 0.870 -1.581
H17 -0.992 -0.797 1.420 2.714 1.069 -1.202
H18 -1.143 3.113 2.579 1.405 1.721 -0.209
H19 1.183 -2.946 1.714 2.164 -1.197 2.279
H20 -2.061 -1.324 1.273 3.472 -0.027 1.292
H21 -0.911 2.765 0.768 1.836 0.277 2.181

O=C(C[N+](=O)[O-])/N=C/CF

Energy above the relaxed shape: 2.098 eV

atom Fx Fy Fz x y z
O1 -1.308 1.408 -1.588 1.795 -0.842 1.462
C2 0.673 -2.890 3.510 0.968 -0.053 0.969
C3 0.936 1.750 -1.046 1.069 1.371 1.237
N4 4.102 -4.065 5.043 0.476 2.076 -0.039
O5 1.835 -1.902 -5.171 0.823 1.701 -1.073
O6 -5.970 6.725 1.203 -0.251 2.894 0.222
N7 0.931 -0.113 -2.796 -0.293 -0.469 0.552
C8 -0.615 -2.999 3.250 -0.280 -0.965 -0.654
C9 -4.455 2.418 -2.565 -1.530 -1.644 -1.009
F10 1.508 -1.083 -1.133 -1.481 -2.668 -1.891
H11 -0.265 0.600 0.121 2.150 1.540 1.237
H12 0.378 -0.785 -0.922 0.554 1.804 2.131
H13 0.492 1.181 -0.249 0.574 -1.430 -1.152
H14 0.764 -1.557 1.753 -2.109 -0.794 -1.663
H15 0.994 1.314 0.592 -2.249 -2.083 -0.286

COC[C@@H]1C[C@@H]1C(=O)O

Energy above the relaxed shape: 0.360 eV

atom Fx Fy Fz x y z
C1 -0.565 -0.660 -1.991 1.296 -0.356 2.468
O2 0.216 -0.498 0.674 1.189 -0.445 1.024
C3 0.957 0.944 1.020 0.742 0.749 0.440
C4 -0.606 -0.285 -0.052 0.618 0.563 -1.012
C5 0.642 -0.069 0.006 -0.511 1.186 -1.767
C6 0.455 -0.941 -3.324 -0.519 -0.295 -1.513
C7 2.342 -1.544 -1.264 -1.564 -0.837 -0.654
O8 -1.785 0.789 1.772 -2.093 -0.232 0.204
O9 -1.095 0.660 1.069 -1.708 -2.179 -0.892
H10 0.302 0.006 0.140 1.602 -1.342 2.790
H11 0.343 0.441 0.587 2.011 0.408 2.690
H12 -0.219 0.414 0.413 0.306 -0.174 2.856
H13 -0.644 0.081 0.161 -0.190 1.055 0.882
H14 -0.243 -0.405 -0.197 1.462 1.574 0.663
H15 0.305 -0.040 -0.267 1.540 0.402 -1.527
H16 -0.472 0.406 0.496 -1.220 1.742 -1.209
H17 0.001 -0.071 -0.372 -0.313 1.561 -2.749
H18 -0.289 1.004 1.701 -0.290 -0.943 -2.434
H19 0.355 -0.232 -0.568 -2.349 -2.434 -0.195

O/C=C\c1cccc(Cc2ccccc2)c1

Energy above the relaxed shape: 0.475 eV

atom Fx Fy Fz x y z
O1 -0.160 -1.204 -0.212 0.620 2.707 -1.369
C2 -0.574 0.556 -2.066 1.075 3.469 -0.351
C3 1.297 -0.684 3.801 1.273 3.080 0.870
C4 -1.933 -0.310 -1.536 1.128 1.717 1.437
C5 1.878 -0.957 1.579 1.995 1.179 2.340
C6 -1.937 1.686 -1.916 1.890 -0.151 2.811
C7 -0.260 -1.502 0.565 0.826 -0.922 2.367
C8 0.997 1.127 -0.419 -0.146 -0.430 1.498
C9 -0.528 0.541 -0.131 -1.277 -1.270 0.979
C10 -0.357 0.294 0.690 -1.245 -1.451 -0.533
C11 0.213 -0.252 -1.081 -0.285 -2.283 -1.079
C12 -0.196 0.683 -1.649 -0.211 -2.458 -2.454
C13 1.010 -1.149 3.197 -1.096 -1.727 -3.328
C14 -0.646 0.812 -0.824 -2.061 -0.937 -2.742
C15 0.253 -0.282 0.993 -2.141 -0.777 -1.369
C16 -0.519 0.107 -0.180 0.044 0.886 1.034
H17 0.120 1.202 -0.199 0.564 1.757 -1.099
H18 0.055 0.018 0.050 1.242 4.484 -0.677
H19 -0.356 -0.079 -0.743 1.725 3.770 1.604
H20 -0.372 0.126 -0.302 2.859 1.732 2.721
H21 1.361 -0.694 1.262 2.581 -0.531 3.474
H22 0.137 0.809 -0.244 0.721 -1.970 2.725
H23 -0.028 -0.354 -0.059 -1.256 -2.217 1.501
H24 0.134 -0.120 -0.036 -2.224 -0.783 1.247
H25 0.211 -0.236 0.433 0.434 -2.778 -0.464
H26 -0.610 0.386 0.577 0.572 -3.083 -2.930
H27 0.079 -0.148 -1.802 -1.010 -1.833 -4.353
H28 0.208 -0.196 0.284 -2.752 -0.387 -3.388
H29 0.043 -0.062 -0.394 -2.884 -0.147 -0.882
H30 0.480 -0.116 0.364 -0.730 1.289 0.358

O=C=C(Cc1ccccc1)C[N+](=O)[O-]

Energy above the relaxed shape: 1.868 eV

atom Fx Fy Fz x y z
O1 0.009 -0.065 -0.073 -0.878 3.235 2.369
C2 -0.030 0.097 0.072 -0.816 2.493 1.480
C3 -0.006 -0.038 -0.035 -0.715 1.629 0.488
C4 -0.027 -0.020 0.014 0.642 1.292 -0.098
C5 0.009 0.020 -0.001 0.935 -0.184 -0.001
C6 -0.007 0.002 0.027 0.784 -1.011 -1.111
C7 0.002 -0.013 0.010 1.031 -2.378 -1.011
C8 -0.015 -0.007 -0.043 1.428 -2.928 0.202
C9 0.011 -0.032 0.014 1.576 -2.107 1.317
C10 -0.015 0.038 0.005 1.328 -0.746 1.215
C11 -0.416 0.537 0.111 -1.958 1.004 -0.048
N12 -2.745 2.957 -1.344 -2.307 1.623 -1.377
O13 -1.386 1.049 1.276 -1.660 1.247 -2.344
O14 4.617 -4.528 0.142 -3.436 2.734 -1.399
H15 -0.003 0.002 -0.013 1.409 1.862 0.426
H16 0.014 0.018 -0.016 0.667 1.601 -1.144
H17 0.019 -0.010 -0.015 0.468 -0.582 -2.053
H18 -0.001 -0.008 -0.005 0.913 -3.010 -1.880
H19 0.001 0.010 0.003 1.622 -3.988 0.279
H20 0.002 0.001 0.002 1.887 -2.529 2.262
H21 0.004 -0.001 -0.002 1.440 -0.110 2.084
H22 0.005 0.001 -0.026 -2.821 1.162 0.590
H23 -0.039 -0.008 -0.103 -1.801 -0.053 -0.251